## Reaction enthalpies from bond strengths, computed (gas phase, 298.15 K, bond dissociation enthalpies in kcal/mol, from a machine-learned potential, ±0.5 kcal/mol)

CCC(=O)CC(=O)OC + methane (C) → CCC(=O)OC + propanal (CCC=O); broken C-C in CCC(=O)CC(=O)OC 78.3, C-H in methane (C) 104.7; formed C-C in CCC(=O)OC 86.6, C-H in propanal (CCC=O) 89.3; ΔH 183.0 - 175.9 = 7.1 kcal/mol

CCC(=O)CC(C)C + water (O) → methanol (CO) + CCCC(=O)CC; broken C-C in CCC(=O)CC(C)C 88.4, O-H in water (O) 118.6; formed C-O in methanol (CO) 91.8, C-H in CCCC(=O)CC 98.7; ΔH 207.0 - 190.5 = 16.5 kcal/mol

CCC(=O)CC=[N+]=[N-] + hydrogen fluoride (F) → [N-]=[N+]=CCC(=O)CF + methane (C); broken C-C in CCC(=O)CC=[N+]=[N-] 84.3, F-H in hydrogen fluoride (F) 136.3; formed C-F in [N-]=[N+]=CCC(=O)CF 104.0, C-H in methane (C) 104.7; ΔH 220.6 - 208.7 = 11.9 kcal/mol